**Conformers, computed (gas phase, atoms numbered as in the SMILES, hydrogens last, ±0.1 kcal/mol)**

**C[C@H]1[C@H](NCc2cccc([C@H](N)O)c2)[C@@H](NN)O[C@H]1Br**

{"conformer": "1", "shape": "C2-C3-N4-C5 166°; C3-N4-C5-C6 -63°; N4-C5-C6-C7 -74°; C9-C10-C11-N12 127°; C10-C11-N12-H33 -63°", "energy_above_the_lowest_kcal_per_mol": 0.00}
{"conformer": "2", "shape": "C2-C3-N4-C5 176°; C3-N4-C5-C6 87°; N4-C5-C6-C7 -132°; C9-C10-C11-N12 -117°; C10-C11-N12-H33 -173°", "energy_above_the_lowest_kcal_per_mol": 2.09}
{"conformer": "3", "shape": "C2-C3-N4-C5 171°; C3-N4-C5-C6 72°; N4-C5-C6-C7 -123°; C9-C10-C11-N12 135°; C10-C11-N12-H33 -64°", "energy_above_the_lowest_kcal_per_mol": 2.63}
{"conformer": "4", "shape": "C2-C3-N4-C5 -53°; C3-N4-C5-C6 -61°; N4-C5-C6-C7 115°; C9-C10-C11-N12 155°; C10-C11-N12-H33 -179°", "energy_above_the_lowest_kcal_per_mol": 3.02}
{"conformer": "5", "shape": "C2-C3-N4-C5 78°; C3-N4-C5-C6 171°; N4-C5-C6-C7 55°; C9-C10-C11-N12 -87°; C10-C11-N12-H33 -44°", "energy_above_the_lowest_kcal_per_mol": 3.03}

**C[C@H]1[C@@H](NCc2cccc([C@H](N)O)c2)[C@H](NN)O[C@H]1Br**

{"conformer": "1", "shape": "C2-C3-N4-C5 -162°; C3-N4-C5-C6 -56°; N4-C5-C6-C7 -83°; C9-C10-C11-N12 170°; C10-C11-N12-H33 72°", "energy_above_the_lowest_kcal_per_mol": 0.00}
{"conformer": "2", "shape": "C2-C3-N4-C5 -153°; C3-N4-C5-C6 -77°; N4-C5-C6-C7 -85°; C9-C10-C11-N12 -179°; C10-C11-N12-H33 179°; hydrogen bond N17-H···O13 2.20 Å", "energy_above_the_lowest_kcal_per_mol": 4.30}
{"conformer": "3", "shape": "C2-C3-N4-C5 -170°; C3-N4-C5-C6 -74°; N4-C5-C6-C7 -67°; C9-C10-C11-N12 -112°; C10-C11-N12-H33 -41°; hydrogen bond N17-H···O13 2.21 Å", "energy_above_the_lowest_kcal_per_mol": 4.47}
{"conformer": "4", "shape": "C2-C3-N4-C5 -171°; C3-N4-C5-C6 61°; N4-C5-C6-C7 -112°; C9-C10-C11-N12 -86°; C10-C11-N12-H33 -42°", "energy_above_the_lowest_kcal_per_mol": 4.74}
{"conformer": "5", "shape": "C2-C3-N4-C5 -74°; C3-N4-C5-C6 -56°; N4-C5-C6-C7 108°; C9-C10-C11-N12 82°; C10-C11-N12-H33 75°", "energy_above_the_lowest_kcal_per_mol": 6.84}

**C[C@H]1[C@H](C#Cc2ncns2)CCC[C@H]1/C=N/O**

{"conformer": "1", "shape": "C13-C14-C15-N16 -117°; C15-N16-O17-H32 -180°; C1 on C2 equatorial; C4 on C3 equatorial; C15 on C14 axial", "energy_above_the_lowest_kcal_per_mol": 0.00}
{"conformer": "2", "shape": "C13-C14-C15-N16 108°; C15-N16-O17-H32 -179°; C1 on C2 equatorial; C4 on C3 equatorial; C15 on C14 axial", "energy_above_the_lowest_kcal_per_mol": 0.41}
{"conformer": "3", "shape": "C13-C14-C15-N16 -126°; C15-N16-O17-H32 -180°", "energy_above_the_lowest_kcal_per_mol": 5.22}
{"conformer": "4", "shape": "C13-C14-C15-N16 -124°; C15-N16-O17-H32 -180°", "energy_above_the_lowest_kcal_per_mol": 5.23}
{"conformer": "5", "shape": "C13-C14-C15-N16 -118°; C15-N16-O17-H32 180°", "energy_above_the_lowest_kcal_per_mol": 5.26}

**C[C@H]1[C@@H](/C=N/O)CCC[C@H]1C#Cc1ncns1**

{"conformer": "1", "shape": "C2-C3-C4-N5 -100°; C4-N5-O6-H24 179°; C1 on C2 equatorial; C4 on C3 axial; C11 on C10 axial", "energy_above_the_lowest_kcal_per_mol": 0.00}
{"conformer": "2", "shape": "C2-C3-C4-N5 106°; C4-N5-O6-H24 147°; C1 on C2 equatorial; C4 on C3 axial; C11 on C10 axial; hydrogen bond O6-H···N14 2.11 Å", "energy_above_the_lowest_kcal_per_mol": 0.11}
{"conformer": "3", "shape": "C2-C3-C4-N5 -106°; C4-N5-O6-H24 179°; C1 on C2 equatorial; C4 on C3 axial; C11 on C10 axial", "energy_above_the_lowest_kcal_per_mol": 0.51}
{"conformer": "4", "shape": "C2-C3-C4-N5 125°; C4-N5-O6-H24 -180°; C1 on C2 axial; C4 on C3 equatorial; C11 on C10 equatorial", "energy_above_the_lowest_kcal_per_mol": 0.62}
{"conformer": "5", "shape": "C2-C3-C4-N5 -108°; C4-N5-O6-H24 180°; C1 on C2 axial; C4 on C3 equatorial; C11 on C10 equatorial", "energy_above_the_lowest_kcal_per_mol": 0.80}

**C[C@H]1[C@@H](/C=N\O)CCC[C@H]1C#Cc1ncns1**

{"conformer": "1", "shape": "C2-C3-C4-N5 -79°; C4-N5-O6-H24 -179°; C1 on C2 axial; C4 on C3 equatorial; C11 on C10 equatorial", "energy_above_the_lowest_kcal_per_mol": 0.00}
{"conformer": "2", "shape": "C2-C3-C4-N5 -79°; C4-N5-O6-H24 -178°; C1 on C2 axial; C4 on C3 equatorial; C11 on C10 equatorial", "energy_above_the_lowest_kcal_per_mol": 0.07}
{"conformer": "3", "shape": "C2-C3-C4-N5 -78°; C4-N5-O6-H24 -178°; C1 on C2 axial; C4 on C3 equatorial; C11 on C10 equatorial", "energy_above_the_lowest_kcal_per_mol": 0.11}
{"conformer": "4", "shape": "C2-C3-C4-N5 -98°; C4-N5-O6-H24 -178°; C1 on C2 equatorial; C4 on C3 axial; C11 on C10 axial", "energy_above_the_lowest_kcal_per_mol": 0.23}
{"conformer": "5", "shape": "C2-C3-C4-N5 -157°; C4-N5-O6-H24 178°; C1 on C2 equatorial; C4 on C3 axial; C11 on C10 axial", "energy_above_the_lowest_kcal_per_mol": 0.55}

**C[C@H]1[C@@H](C#Cc2ncns2)CCC[C@@H]1/C=N/O**

{"conformer": "1", "shape": "C13-C14-C15-N16 115°; C15-N16-O17-H32 -180°; C1 on C2 equatorial; C4 on C3 axial; C15 on C14 equatorial", "energy_above_the_lowest_kcal_per_mol": 0.00}
{"conformer": "2", "shape": "C13-C14-C15-N16 115°; C15-N16-O17-H32 -180°; C1 on C2 equatorial; C4 on C3 axial; C15 on C14 equatorial", "energy_above_the_lowest_kcal_per_mol": 0.01}
{"conformer": "3", "shape": "C13-C14-C15-N16 -14°; C15-N16-O17-H32 -179°; C1 on C2 equatorial; C4 on C3 axial; C15 on C14 equatorial", "energy_above_the_lowest_kcal_per_mol": 0.65}
{"conformer": "4", "shape": "C13-C14-C15-N16 -129°; C15-N16-O17-H32 179°; C1 on C2 axial; C4 on C3 equatorial; C15 on C14 axial", "energy_above_the_lowest_kcal_per_mol": 1.97}
{"conformer": "5", "shape": "C13-C14-C15-N16 6°; C15-N16-O17-H32 -180°; C1 on C2 axial; C4 on C3 equatorial; C15 on C14 axial", "energy_above_the_lowest_kcal_per_mol": 2.32}